Calculated heats of reaction (isolated molecules, 298.15 K, ±4 kJ/mol)

reaction: type | ΔH (kJ/mol) | Gibbs energy of reaction (kJ/mol) | log10 K
COC(=O)c1cccc(C(=O)OCNC(C)=O)c1 + O → CC(=O)NCOC(=O)c1cccc(C(=O)O)c1 + CO: hydrolysis of the C(=O)-O bond | 23 | 18 | -3.1
COC(=O)c1cccc(C(=O)OCNC(C)=O)c1 + ClCl → COC(=O)c1cccc(C(=O)OCNC(C)=O)c1Cl + Cl: chlorination of the aromatic ring | -73 | -71 | 12.4
COC(=O)c1cccc(C(=O)OCNC(C)=O)c1 + O[N+](=O)[O-] → COC(=O)c1cccc(C(=O)OCNC(C)=O)c1[N+](=O)[O-] + O: nitration of the aromatic ring with nitric acid | -79 | -71 | 12.4
COC(=O)c1cccc(C(=O)OCNC(C)=O)c1 + C → CC + COC(=O)c1cccc(C(=O)OCNC=O)c1: exchange of groups with methane | 39 | 38 | -6.6
COC(=O)c1cccc(C(=O)OCNC(C)=O)c1 + ClCl → COC(=O)c1cccc(C(=O)OC(Cl)NC(C)=O)c1 + Cl: chlorination of a saturated carbon | -109 | -107 | 18.8
COC(=O)c1cccc(C(=O)OCNC(C)=O)c1 + O[N+](=O)[O-] → COC(=O)c1cc(C(=O)OCNC(C)=O)ccc1[N+](=O)[O-] + O: nitration of the aromatic ring with nitric acid | -93 | -87 | 15.2
COC(=O)c1cccc(C(=O)OCNC(C)=O)c1 + ClCl → COC(=O)c1cc(C(=O)OCNC(C)=O)ccc1Cl + Cl: chlorination of the aromatic ring | -100 | -97 | 17.0
COC(=O)c1cccc(C(=O)OCNC(C)=O)c1 + O → CC(=O)NCO + COC(=O)c1cccc(C(=O)O)c1: hydrolysis of the C(=O)-O bond | 13 | 4 | -0.6
COC(=O)c1cccc(C(=O)OCO)c1 + ClCl → COC(=O)c1cc(Cl)cc(C(=O)OCO)c1 + Cl: chlorination of the aromatic ring | -118 | -116 | 20.3
COC(=O)c1cccc(C(=O)OCO)c1 + C → COC=O + Cc1cccc(C(=O)OCO)c1: exchange of groups with methane | 39 | 27 | -4.7
COC(=O)c1cccc(C(=O)OCO)c1 + O[N+](=O)[O-] → COC(=O)c1ccc([N+](=O)[O-])c(C(=O)OCO)c1 + O: nitration of the aromatic ring with nitric acid | -92 | -86 | 15.1
COC(=O)c1cccc(C(=O)OCO)c1 + C → COC(=O)c1cccc(C)c1 + O=COCO: exchange of groups with methane | 42 | 29 | -5.1
COC(=O)c1cccc(C(=O)OCO)c1 + ClCl → COC(=O)c1cccc(C(=O)OC(O)Cl)c1 + Cl: chlorination of a saturated carbon | -124 | -120 | 21.0
COC(=O)c1cccc(C(=O)OCO)c1 → COC(=O)c1cccc(C(=O)OC=O)c1 + [H][H]: loss of hydrogen from the alcohol | 63 | 23 | -4.0
COC(=O)c1cccc(C(=O)OCO)c1 + O → CO + O=C(O)c1cccc(C(=O)OCO)c1: hydrolysis of the C(=O)-O bond | 22 | 16 | -2.8
COC(=O)c1cccc(C(=O)OCO)c1 + ClCl → COC(=O)c1ccc(Cl)c(C(=O)OCO)c1 + Cl: chlorination of the aromatic ring | -100 | -97 | 17.1
COC(=O)c1cccc(C(=O)OCOC(C)=O)c1 + ClCl → COC(=O)c1cccc(C(=O)OCOC(C)=O)c1Cl + Cl: chlorination of the aromatic ring | -75 | -72 | 12.6
COC(=O)c1cccc(C(=O)OCOC(C)=O)c1 + C → CC + COC(=O)c1cccc(C(=O)OCOC=O)c1: exchange of groups with methane | 44 | 42 | -7.4
COC(=O)c1cccc(C(=O)OCOC(C)=O)c1 + ClCl → COC(=O)c1cc(C(=O)OCOC(C)=O)ccc1Cl + Cl: chlorination of the aromatic ring | -100 | -97 | 17.0
COC(=O)c1cccc(C(=O)OCOC(C)=O)c1 + C → CC(=O)OCOC=O + COC(=O)c1cccc(C)c1: exchange of groups with methane | 43 | 27 | -4.6
COC(=O)c1cccc(C(=O)OCOC(C)=O)c1 + O[N+](=O)[O-] → COC(=O)c1ccc([N+](=O)[O-])c(C(=O)OCOC(C)=O)c1 + O: nitration of the aromatic ring with nitric acid | -91 | -84 | 14.7
COC(=O)c1cccc(C(=O)OCOC(C)=O)c1 + ClCl → CC(=O)OCOC(=O)c1cccc(C(=O)OCCl)c1 + Cl: chlorination of a saturated carbon | -113 | -109 | 19.0
COC(=O)c1cccc(C(=O)OCOC(C)=O)c1 + ClCl → COC(=O)c1cccc(C(=O)OC(Cl)OC(C)=O)c1 + Cl: chlorination of a saturated carbon | -114 | -111 | 19.4
COC(=O)c1cccc(C(=O)OCOC(C)=O)c1 + O → CC(=O)OCO + COC(=O)c1cccc(C(=O)O)c1: hydrolysis of the C(=O)-O bond | -6 | -13 | 2.4
COCOC(=O)c1cccc(Br)c1 + ClCl → COCOC(=O)c1cccc(Br)c1Cl + Cl: chlorination of the aromatic ring | -91 | -89 | 15.7
COCOC(=O)c1cccc(Br)c1 + ClCl → COC(Cl)OC(=O)c1cccc(Br)c1 + Cl: chlorination of a saturated carbon | -129 | -127 | 22.2
COCOC(=O)c1cccc(Br)c1 + Cl → COCOC(=O)c1cccc(Cl)c1 + Br: exchange of bromine for chlorine | 5 | 4 | -0.6
COCOC(=O)c1cccc(Br)c1 + C → COCOC=O + Cc1cccc(Br)c1: exchange of groups with methane | 41 | 26 | -4.6
COCOC(=O)c1cccc(Br)c1 + ClCl → COCOC(=O)c1cc(Cl)cc(Br)c1 + Cl: chlorination of the aromatic ring | -116 | -116 | 20.3
COCOC(=O)c1cccc(Br)c1 + ClCl → O=C(OCOCCl)c1cccc(Br)c1 + Cl: chlorination of a saturated carbon | -128 | -123 | 21.6
COCOC(=O)c1cccc(Br)c1 + O → COCO + O=C(O)c1cccc(Br)c1: hydrolysis of the C(=O)-O bond | 5 | -2 | 0.4
COCOC(=O)c1cccc(Br)c1 + O[N+](=O)[O-] → COCOC(=O)c1cc(Br)cc([N+](=O)[O-])c1 + O: nitration of the aromatic ring with nitric acid | -117 | -112 | 19.6
COCOC(=O)c1cccc(C(=O)O)c1 + C → COCOC=O + Cc1cccc(C(=O)O)c1: exchange of groups with methane | 42 | 26 | -4.6
COCOC(=O)c1cccc(C(=O)O)c1 + CO → COCOC(=O)c1cccc(C(=O)OC)c1 + O: esterification with methanol | -22 | -17 | 2.9
COCOC(=O)c1cccc(C(=O)O)c1 + O[N+](=O)[O-] → COCOC(=O)c1cc(C(=O)O)ccc1[N+](=O)[O-] + O: nitration of the aromatic ring with nitric acid | -96 | -91 | 15.9
COCOC(=O)c1cccc(C(=O)O)c1 → COCOC(=O)c1ccccc1 + O=C=O: loss of carbon dioxide | -19 | -65 | 11.3
COCOC(=O)c1cccc(C(=O)O)c1 + O → COCO + O=C(O)c1cccc(C(=O)O)c1: hydrolysis of the C(=O)-O bond | 5 | -1 | 0.2
COCOC(=O)c1cccc(C(=O)O)c1 + O[N+](=O)[O-] → COCOC(=O)c1cc(C(=O)O)cc([N+](=O)[O-])c1 + O: nitration of the aromatic ring with nitric acid | -116 | -111 | 19.5
COCOC(=O)c1cccc(C(=O)O)c1 + ClCl → O=C(O)c1cccc(C(=O)OCOCCl)c1 + Cl: chlorination of a saturated carbon | -129 | -126 | 22.0
COCOC(=O)c1cccc(C(=O)O)c1 + ClCl → COC(Cl)OC(=O)c1cccc(C(=O)O)c1 + Cl: chlorination of a saturated carbon | -131 | -129 | 22.6
COCOC(=O)c1cccc(C(C)(C)C)c1 + O[N+](=O)[O-] → COCOC(=O)c1cc([N+](=O)[O-])cc(C(C)(C)C)c1 + O: nitration of the aromatic ring with nitric acid | -128 | -122 | 21.3
COCOC(=O)c1cccc(C(C)(C)C)c1 + ClCl → COCOC(=O)c1cc(C(C)(C)C)ccc1Cl + Cl: chlorination of the aromatic ring | -103 | -101 | 17.7
COCOC(=O)c1cccc(C(C)(C)C)c1 + ClCl → COCOC(=O)c1cc(Cl)cc(C(C)(C)C)c1 + Cl: chlorination of the aromatic ring | -123 | -120 | 21.0
COCOC(=O)c1cccc(C(C)(C)C)c1 + ClCl → CC(C)(C)c1cccc(C(=O)OCOCCl)c1 + Cl: chlorination of a saturated carbon | -132 | -127 | 22.2
COCOC(=O)c1cccc(C(C)(C)C)c1 + O[N+](=O)[O-] → COCOC(=O)c1ccc([N+](=O)[O-])c(C(C)(C)C)c1 + O: nitration of the aromatic ring with nitric acid | -97 | -90 | 15.7
COCOC(=O)c1cccc(C(C)(C)C)c1 + O → CC(C)(C)c1cccc(C(=O)O)c1 + COCO: hydrolysis of the C(=O)-O bond | 4 | -3 | 0.5
COCOC(=O)c1cccc(C(C)(C)C)c1 + C → CC(C)C + COCOC(=O)c1cccc(C)c1: exchange of groups with methane | 13 | 1 | -0.1
COCOC(=O)c1cccc(C(C)(C)C)c1 + ClCl → COCOC(=O)c1cccc(C(C)(C)CCl)c1 + Cl: chlorination of a saturated carbon | -118 | -116 | 20.3